Bond lengths and angles of S[C@H]1C[N@]1Br, computed (isolated molecules, atoms numbered as in the SMILES, hydrogens last):

{"bond": "S1-C2", "length_angstrom": 1.776}
{"bond": "C2-C3", "length_angstrom": 1.474}
{"bond": "C3-N4", "length_angstrom": 1.483}
{"bond": "N4-Br5", "length_angstrom": 1.898}
{"bond": "N4-C2", "length_angstrom": 1.469}

{"angle": "S1-C2-C3", "value_degrees": 124.7}
{"angle": "S1-C2-N4", "value_degrees": 117.7}
{"angle": "C3-C2-N4", "value_degrees": 60.5}
{"angle": "C2-C3-N4", "value_degrees": 59.6}
{"angle": "C3-N4-Br5", "value_degrees": 112.6}
{"angle": "C3-N4-C2", "value_degrees": 59.9}
{"angle": "Br5-N4-C2", "value_degrees": 112.6}